## Computed isomers (isolated molecules, 298.15 K)

### C15H17N (±1.1 kJ/mol)

{"isomer": "CC(C)/C=C(/c1ccc(C#N)cc1)C1CC1", "delta_h_relative_to_the_lowest_isomer_listed_kj_per_mol": 0}
{"isomer": "CC(C)/C=C(\\c1ccc(C#N)cc1)C1CC1", "delta_h_relative_to_the_lowest_isomer_listed_kj_per_mol": 3}

### C13H20N4O3S (±1.3 kJ/mol)

{"isomer": "C=C[C@@]1(N)CCc2nccc(S(N)(=O)=O)c2O[C@H]1N(C)C", "delta_h_relative_to_the_lowest_isomer_listed_kj_per_mol": 0}
{"isomer": "C=C[C@@]1(N)CCc2nccc(S(N)(=O)=O)c2O[C@@H]1N(C)C", "delta_h_relative_to_the_lowest_isomer_listed_kj_per_mol": 5}

### C10H13NOS (±1 kJ/mol)

{"isomer": "C[S@@](=O)/C=C/c1cccc(CN)c1", "delta_h_relative_to_the_lowest_isomer_listed_kj_per_mol": 0}
{"isomer": "C[S@@](=O)/C=C\\c1cccc(CN)c1", "delta_h_relative_to_the_lowest_isomer_listed_kj_per_mol": 14}

### C6H10ClNO2 (±0.8 kJ/mol)

{"isomer": "CC(=O)N[C@@H]1CO[C@H](Cl)C1", "delta_h_relative_to_the_lowest_isomer_listed_kj_per_mol": 0}
{"isomer": "CC(=O)N[C@@H]1CO[C@@H](Cl)C1", "delta_h_relative_to_the_lowest_isomer_listed_kj_per_mol": 7}

### C11H22N2O (±1 kJ/mol)

{"isomer": "CCO[C@@H]1CNC[C@H]2CCCN[C@@H]2C1", "delta_h_relative_to_the_lowest_isomer_listed_kj_per_mol": 0}
{"isomer": "CCO[C@@H]1CNC[C@@H]2CCCN[C@H]2C1", "delta_h_relative_to_the_lowest_isomer_listed_kj_per_mol": 7}
{"isomer": "CCO[C@@H]1CNC[C@H]2CCCN[C@H]2C1", "delta_h_relative_to_the_lowest_isomer_listed_kj_per_mol": 10}
{"isomer": "CCO[C@@H]1CNC[C@@H]2CCCN[C@@H]2C1", "delta_h_relative_to_the_lowest_isomer_listed_kj_per_mol": 14}

### C11H19N5O4S (±1.3 kJ/mol)

{"isomer": "Cc1coc(NN)c1NC[C@@H]1N[C@]2(S(C)(=O)=O)OCN[C@H]12", "delta_h_relative_to_the_lowest_isomer_listed_kj_per_mol": 0}
{"isomer": "Cc1coc(NN)c1NC[C@@H]1N[C@@]2(S(C)(=O)=O)OCN[C@@H]12", "delta_h_relative_to_the_lowest_isomer_listed_kj_per_mol": 1}

### C7H8O3 (±0.8 kJ/mol)

{"isomer": "C=C[C@@H](C=O)O/C=C/C=O", "delta_h_relative_to_the_lowest_isomer_listed_kj_per_mol": 0}
{"isomer": "C=C[C@@H](C=O)O/C=C\\C=O", "delta_h_relative_to_the_lowest_isomer_listed_kj_per_mol": 10}

### C9H12N2S2 (±2 kJ/mol)

{"isomer": "CSNC(=S)Nc1ccc(C)cc1", "delta_h_relative_to_the_lowest_isomer_listed_kj_per_mol": 0}
{"isomer": "S=C(Nc1cccs1)NC1CCC1", "delta_h_relative_to_the_lowest_isomer_listed_kj_per_mol": 80}